**Conformers, computed (isolated molecules, atoms numbered as in the SMILES, hydrogens last, ±0.4 kJ/mol)**

C=C(C)[C@H](F)Cc1ccc(C(F)(F)F)cc1

conformer: shape | relative energy (kJ/mol)
1: C1-C2-C4-F5 -131°; C2-C4-C6-C7 -68°; C4-C6-C7-C8 -84°; C9-C10-C11-F12 -30° | 0.00
2: C1-C2-C4-F5 8°; C2-C4-C6-C7 54°; C4-C6-C7-C8 70°; C9-C10-C11-F12 88° | 1.20
3: C1-C2-C4-F5 -122°; C2-C4-C6-C7 -173°; C4-C6-C7-C8 98°; C9-C10-C11-F12 34° | 1.29
4: C1-C2-C4-F5 -151°; C2-C4-C6-C7 55°; C4-C6-C7-C8 -99°; C9-C10-C11-F12 168° | 1.94
5: C1-C2-C4-F5 128°; C2-C4-C6-C7 -178°; C4-C6-C7-C8 -81°; C9-C10-C11-F12 91° | 4.78

C=C(C)C[C@H](F)OC

1: C1-C2-C4-C5 93°; C2-C4-C5-F6 -174°; C4-C5-O7-C8 -172° | 0.00
2: C1-C2-C4-C5 -98°; C2-C4-C5-F6 -63°; C4-C5-O7-C8 -174° | 1.19
3: C1-C2-C4-C5 -111°; C2-C4-C5-F6 -172°; C4-C5-O7-C8 -173° | 2.81
4: C1-C2-C4-C5 -6°; C2-C4-C5-F6 -167°; C4-C5-O7-C8 -174° | 3.67
5: C1-C2-C4-C5 119°; C2-C4-C5-F6 72°; C4-C5-O7-C8 -172° | 4.61